## Calculated reaction enthalpies from bond strengths (gas phase, 298.15 K, bond dissociation enthalpies in kJ/mol, ±3 kJ/mol)

CC(C)(C)c1ccc2cccc(C#N)c2c1 + water (O) -> methanol (CO) + CC(C)c1ccc2cccc(C#N)c2c1: ΔH 67.9 kJ/mol
  broken: C-C in CC(C)(C)c1ccc2cccc(C#N)c2c1 314.2, O-H in water (O) 496.4
  formed: C-O in methanol (CO) 384.1, C-H in CC(C)c1ccc2cccc(C#N)c2c1 358.6

CC(C)(C)c1ccc2cccc(C(F)(F)F)c2c1 + ammonia (N) -> NC(F)(F)F + CC(C)(C)c1ccc2ccccc2c1: ΔH 0.2 kJ/mol
  broken: C-C in CC(C)(C)c1ccc2cccc(C(F)(F)F)c2c1 460.6, N-H in ammonia (N) 448.6
  formed: C-N in NC(F)(F)F 436.3, C-H in CC(C)(C)c1ccc2ccccc2c1 472.7

CC(C)(C)c1ccc2cccc([N+](=O)[O-])c2c1 + chlorine (ClCl) -> hydrogen chloride (Cl) + CC(C)(C)c1ccc2ccc(Cl)c([N+](=O)[O-])c2c1: ΔH -106.4 kJ/mol
  broken: H-C in CC(C)(C)c1ccc2cccc([N+](=O)[O-])c2c1 481.6, Cl-Cl in chlorine (ClCl) 242.0
  formed: H-Cl in hydrogen chloride (Cl) 431.1, C-Cl in CC(C)(C)c1ccc2ccc(Cl)c([N+](=O)[O-])c2c1 398.9

CC(C)(C)c1ccc2ccccc2c1 + methane (C) -> ethane (CC) + CC(C)c1ccc2ccccc2c1: ΔH 16.5 kJ/mol
  broken: C-C in CC(C)(C)c1ccc2ccccc2c1 315.9, C-H in methane (C) 438.0
  formed: C-C in ethane (CC) 376.5, C-H in CC(C)c1ccc2ccccc2c1 360.9

CC(C)(C)c1cccc2ccc(F)cc12 + hydrogen bromide (Br) -> CC(C)(C)Br + Fc1ccc2ccccc2c1: ΔH -14.0 kJ/mol
  broken: C-C in CC(C)(C)c1cccc2ccc(F)cc12 392.5, Br-H in hydrogen bromide (Br) 364.7
  formed: C-Br in CC(C)(C)Br 297.3, C-H in Fc1ccc2ccccc2c1 473.9